Proton affinities (calculated, isolated molecules, 298.15 K, ±1.9 kJ/mol)

**CC(=O)CC(C)N**

{"ion_formed": "CC(=O)CC(C)[NH3+]", "atom": "N", "proton_affinity_kj_per_mol": 951}

**CC(=O)CC(N)CCO**

{"ion_formed": "CC(=O)CC([NH3+])CCO", "atom": "N", "proton_affinity_kj_per_mol": 986}

**CC(=O)CC(N)CO**

{"ion_formed": "CC(=O)CC([NH3+])CO", "atom": "N", "proton_affinity_kj_per_mol": 958}
{"ion_formed": "CC(=O)CC(N)C[OH2+]", "atom": "O", "proton_affinity_kj_per_mol": 892}

**CC(=O)CC(N)CS**

{"ion_formed": "CC(=O)CC([NH3+])CS", "atom": "N", "proton_affinity_kj_per_mol": 952}